## Bond strengths of NC(=O)C1CC(S)CO1 (computed, gas phase, 298.15 K, machine-learned potential, ±2 kJ/mol)

bond	radicals formed	bond dissociation enthalpy (kJ/mol)
C-S	NC(=O)C1C[CH]CO1 + sulfanyl radical ([SH])	305
C-C	N[C]=O + SC1C[CH]OC1	352
C-H	NC(=O)[C]1CC(S)CO1 + hydrogen atom ([H])	363
S-H	NC(=O)C1CC([S])CO1 + hydrogen atom ([H])	367
C-H	NC(=O)C1CC(S)[CH]O1 + hydrogen atom ([H])	391
C-H	NC(=O)C1C[C](S)CO1 + hydrogen atom ([H])	391
C-H	NC(=O)C1[CH]C(S)CO1 + hydrogen atom ([H])	407
C-N	amino radical ([NH2]) + O=[C]C1CC(S)CO1	428
N-H	[NH]C(=O)C1CC(S)CO1 + hydrogen atom ([H])	483